Calculated dissociation curves (gas phase, molecules kept rigid in the shapes that they have in contact, zero with the same shapes far apart, from a machine-learned potential, ±0.4 kJ/mol)

NCCC(=O)Br and c1ccoc1 (furan), Br···O:

{"distance_angstrom": 3.13, "interaction_energy_kj_per_mol": -14}
{"distance_angstrom": 3.33, "interaction_energy_kj_per_mol": -20}
{"distance_angstrom": 3.53, "interaction_energy_kj_per_mol": -21}
{"distance_angstrom": 3.73, "interaction_energy_kj_per_mol": -20}
{"distance_angstrom": 3.93, "interaction_energy_kj_per_mol": -18}
{"distance_angstrom": 4.23, "interaction_energy_kj_per_mol": -14}
{"distance_angstrom": 4.53, "interaction_energy_kj_per_mol": -10}
{"distance_angstrom": 5.03, "interaction_energy_kj_per_mol": -6}
{"distance_angstrom": 5.53, "interaction_energy_kj_per_mol": -3}
{"distance_angstrom": 6.53, "interaction_energy_kj_per_mol": 0}
{"distance_angstrom": 7.53, "interaction_energy_kj_per_mol": 0}
{"distance_angstrom": 9.53, "interaction_energy_kj_per_mol": 0}

CO/C=C/C[SiH3] and CCO (ethanol), Si···O:

{"distance_angstrom": 3.39, "interaction_energy_kj_per_mol": -15}
{"distance_angstrom": 3.59, "interaction_energy_kj_per_mol": -20}
{"distance_angstrom": 3.79, "interaction_energy_kj_per_mol": -21}
{"distance_angstrom": 3.99, "interaction_energy_kj_per_mol": -20}
{"distance_angstrom": 4.19, "interaction_energy_kj_per_mol": -18}
{"distance_angstrom": 4.49, "interaction_energy_kj_per_mol": -15}
{"distance_angstrom": 4.79, "interaction_energy_kj_per_mol": -12}
{"distance_angstrom": 5.29, "interaction_energy_kj_per_mol": -9}
{"distance_angstrom": 5.79, "interaction_energy_kj_per_mol": -7}
{"distance_angstrom": 6.79, "interaction_energy_kj_per_mol": -4}
{"distance_angstrom": 7.79, "interaction_energy_kj_per_mol": -2}
{"distance_angstrom": 9.79, "interaction_energy_kj_per_mol": -1}

CSC (dimethyl sulfide) and F (hydrogen fluoride), S···H:

{"distance_angstrom": 1.75, "interaction_energy_kj_per_mol": -11}
{"distance_angstrom": 1.95, "interaction_energy_kj_per_mol": -30}
{"distance_angstrom": 2.15, "interaction_energy_kj_per_mol": -34}
{"distance_angstrom": 2.35, "interaction_energy_kj_per_mol": -32}
{"distance_angstrom": 2.55, "interaction_energy_kj_per_mol": -28}
{"distance_angstrom": 2.85, "interaction_energy_kj_per_mol": -21}
{"distance_angstrom": 3.15, "interaction_energy_kj_per_mol": -15}
{"distance_angstrom": 3.65, "interaction_energy_kj_per_mol": -9}
{"distance_angstrom": 4.15, "interaction_energy_kj_per_mol": -5}
{"distance_angstrom": 5.15, "interaction_energy_kj_per_mol": -2}
{"distance_angstrom": 6.15, "interaction_energy_kj_per_mol": -1}
{"distance_angstrom": 8.15, "interaction_energy_kj_per_mol": 0}